Geometry, computed (isolated molecules, Å, at the energy minimum):

29
C10H18Si
H 1.1159 -2.9381 -0.7335
H -1.1724 -1.3350 1.4856
H 1.3493 3.7150 0.5287
H -2.5536 -1.6726 -2.4117
H 1.3138 -1.5924 1.5136
H 1.3603 -0.0244 -1.6550
C -1.1942 0.7498 1.0465
Si -0.6633 -1.2122 -0.8804
H 1.1395 2.3681 2.5762
C -0.5768 -0.6069 0.9191
H -3.0596 -1.8455 -0.7328
H 0.2847 -0.3783 -3.0102
C 1.7237 2.6913 0.5579
C 0.9751 1.8693 1.6135
C 1.5280 0.4768 1.7112
C -0.5021 1.8522 1.3448
H -1.0191 2.8038 1.4005
H -0.0657 -3.3494 -1.9732
H 2.7905 2.7250 0.7817
H 2.5553 0.3828 2.0450
H -2.8785 -0.2392 -1.4407
H -0.4486 -3.6132 -0.2736
H -2.2608 0.8284 0.8696
C 0.8352 -0.6250 1.4126
C -2.4547 -1.2438 -1.4133
C 0.0511 -2.9373 -0.9695
C 0.3159 -0.0565 -1.9680
H 1.5936 2.2495 -0.4295
H -0.0825 0.9575 -1.9149

Structure: C[Si](C)(C)[C@H]1C=C[C@@H](C)C=C1